# Calculated proton affinities (gas phase, 298.15 K, ±0.02 eV)

## CC(=O)C1COOO1

| ion formed | atom | proton affinity (eV) |
| --- | --- | --- |
| CC(=[OH+])C1COOO1 | O | 8.279 |

## CP(C)C(=O)C1CO1

| ion formed | atom | proton affinity (eV) |
| --- | --- | --- |
| C[PH+](C)C(=O)C1CO1 | P | 9.436 |
| CP(C)C(=[OH+])C1CO1 | O | 8.900 |

## CCC(CN(C)C)C(=O)OC

| ion formed | atom | proton affinity (eV) |
| --- | --- | --- |
| CCC(C[NH+](C)C)C(=O)OC | N | 10.287 |

## O=S(=O)(CBr)NCBr

| ion formed | atom | proton affinity (eV) |
| --- | --- | --- |
| O=S(=[OH+])(CBr)NCBr | O | 7.887 |

## C=CC(C=O)B(O)O

| ion formed | atom | proton affinity (eV) |
| --- | --- | --- |
| C=CC(C=[OH+])B(O)O | O | 8.582 |
| C=CC(C=O)B(O)[OH2+] | O | 7.897 |

## O=C(CC(F)(F)F)Nc1cccc(F)c1

| ion formed | atom | proton affinity (eV) |
| --- | --- | --- |
| [OH+]=C(CC(F)(F)F)Nc1cccc(F)c1 | O | 8.740 |